Computed reaction thermochemistry (isolated molecules, 298.15 K, from a machine-learned potential, ±0.8 kcal/mol)

{"reaction": "C=C(C)NC(=O)Nc1ccc(Cl)cc1 + chlorine, ClCl → C=C(CCl)NC(=O)Nc1ccc(Cl)cc1 + hydrogen chloride, Cl", "type": "chlorination of a saturated carbon", "reaction_enthalpy_kcal_per_mol": -26.8, "gibbs_energy_of_reaction_kcal_per_mol": -26.3}